Computed electron affinities of radicals (isolated molecules, 298.15 K, ±0.02 eV):

radical: anion, electron affinity (eV)
[O]C(=O)c1ccc(C2CC2)nn1: O=C([O-])c1ccc(C2CC2)nn1, 3.739